**Proton affinities of O=NOc1ccc(CO)cc1, calculated (gas phase, 298.15 K, machine-learned potential, ±0.5 kcal/mol)**

{"ion_formed": "O=NOc1ccc(C[OH2+])cc1", "atom": "O", "proton_affinity_kcal_per_mol": 191.6}